Proton affinities (calculated, gas phase, 298.15 K, ±0.02 eV):

CN(C)CCC(Br)CO:

ion formed: atom; proton affinity (eV)
C[NH+](C)CCC(Br)CO: N; 10.148

CN(C)CCCBr:

C[NH+](C)CCCBr: N; 10.020

COC(=O)CCC(Br)C(C)C:

COC(=[OH+])CCC(Br)C(C)C: O; 8.902
C[OH+]C(=O)CCC(Br)C(C)C: O; 8.095

COC(=O)CCC(Br)C(F)(F)F:

COC(=[OH+])CCC(Br)C(F)(F)F: O; 8.517
C[OH+]C(=O)CCC(Br)C(F)(F)F: O; 7.722

COC(=O)CCC(Br)c1ccc(C)cc1:

COC(=[OH+])CCC(Br)c1ccc(C)cc1: O; 8.942
C[OH+]C(=O)CCC(Br)c1ccc(C)cc1: O; 8.213

COC(=O)CCCBr:

COC(=[OH+])CCCBr: O; 8.787
C[OH+]C(=O)CCCBr: O; 8.002